Conformers, calculated (gas phase, atoms numbered as in the SMILES, hydrogens last, ±0.4 kJ/mol)

CCO[C@@H]1C[C@H](C(F)(F)F)Cc2onnc21:

conformer	shape	energy above the lowest (kJ/mol)
1	C1-C2-O3-C4 178°; C2-O3-C4-C5 -160°; C5-C6-C7-F8 61°	0.00
2	C1-C2-O3-C4 83°; C2-O3-C4-C5 -157°; C5-C6-C7-F8 -179°	5.13
3	C1-C2-O3-C4 -174°; C2-O3-C4-C5 -76°; C5-C6-C7-F8 62°	5.52
4	C1-C2-O3-C4 178°; C2-O3-C4-C5 -172°; C5-C6-C7-F8 -79°	7.46

C1CCN(CCN2CC[C@@H]3CCCN[C@@]34NCCC[C@H]24)CC1:

conformer	shape	energy above the lowest (kJ/mol)
1	C3-N4-C5-C6 -166°; N4-C5-C6-N7 170°; C5-C6-N7-C8 -86°; C5 on N4 equatorial; C6 on N7 axial; C11 on C10 equatorial; N14 on C15 axial; N16 on C15 equatorial; C19 on C20 equatorial; C9 on C10 axial; N16 on C15 axial; C20 on C15 equatorial; N14 on C15 axial; C10 on C15 equatorial; N7 on C20 equatorial	0.00
2	C3-N4-C5-C6 -154°; N4-C5-C6-N7 -76°; C5-C6-N7-C8 -85°; C5 on N4 equatorial; C6 on N7 axial; C11 on C10 equatorial; N14 on C15 axial; N16 on C15 equatorial; C19 on C20 equatorial; C9 on C10 axial; N16 on C15 axial; C20 on C15 equatorial; N14 on C15 axial; C10 on C15 equatorial; N7 on C20 equatorial	1.83
3	C3-N4-C5-C6 62°; N4-C5-C6-N7 178°; C5-C6-N7-C8 -82°; C5 on N4 equatorial; C6 on N7 axial; C11 on C10 equatorial; N14 on C15 axial; N16 on C15 equatorial; C19 on C20 equatorial; C9 on C10 axial; N16 on C15 axial; C20 on C15 equatorial; N14 on C15 axial; C10 on C15 equatorial; N7 on C20 equatorial	4.67
4	C3-N4-C5-C6 50°; N4-C5-C6-N7 59°; C5-C6-N7-C8 -134°; C5 on N4 equatorial; C6 on N7 axial; C11 on C10 equatorial; N14 on C15 axial; N16 on C15 equatorial; C19 on C20 equatorial; C9 on C10 axial; N16 on C15 axial; C20 on C15 equatorial; N14 on C15 axial; C10 on C15 equatorial; N7 on C20 equatorial	12.12
5	C3-N4-C5-C6 83°; N4-C5-C6-N7 -173°; C5-C6-N7-C8 -79°; C5 on N4 axial; C6 on N7 axial; C11 on C10 equatorial; N14 on C15 axial; N16 on C15 equatorial; C19 on C20 equatorial; C9 on C10 axial; N16 on C15 axial; C20 on C15 equatorial; N14 on C15 axial; C10 on C15 equatorial; N7 on C20 equatorial	13.72